Acidities (computed, isolated molecules, 298.15 K, machine-learned potential, ±2 kJ/mol):

**CSN1CCC(C(F)(F)F)CC1=O**

ion formed	atom	deprotonation enthalpy (kJ/mol)
CSN1CCC(C(F)(F)F)[CH-]C1=O	C	1501.7

**CSN1CCC(C)CC1=O**

ion formed	atom	deprotonation enthalpy (kJ/mol)
CSN1CCC(C)[CH-]C1=O	C	1541.1

**CSN1CCC(C=O)CC1=O**

ion formed	atom	deprotonation enthalpy (kJ/mol)
CSN1CC[C-](C=O)CC1=O	C	1471.5
CSN1CCC(C=O)[CH-]C1=O	C	1502.3

**CSN1CCC(CN)CC1=O**

ion formed	atom	deprotonation enthalpy (kJ/mol)
CSN1CCC(CN)[CH-]C1=O	C	1524.6
CSN1CCC(C[NH-])CC1=O	N	1606.6